**Isomers of C4H7BN2O2, calculated (isolated molecules, 298.15 K, from a machine-learned potential, ±0.008 eV)**

isomer: enthalpy above the lowest of these (eV)
- N#CC/C=N/CB(O)O: 0.000
- N#CC/C=N\CB(O)O: 0.122